# Calculated enthalpies of isomers of C11H10N4O (isolated molecules, 298.15 K, ±0.011 eV)

isomer: ΔH relative to the lowest isomer listed (eV)
C(=N\c1cnncn1)/c1occ2c1CCC2: 0.000
C(=N/c1cnncn1)/c1occ2c1CCC2: 0.140